Enthalpies of isomers, calculated (gas phase, 298.15 K)

C11H15N (±2 kJ/mol):

{"isomer": "CCC/C=N/Cc1ccccc1", "delta_h_relative_to_the_lowest_isomer_listed_kj_per_mol": 0.0}
{"isomer": "C=CCCCCc1ccncc1", "delta_h_relative_to_the_lowest_isomer_listed_kj_per_mol": 17.7}
{"isomer": "c1cc(CCCC2CC2)ccn1", "delta_h_relative_to_the_lowest_isomer_listed_kj_per_mol": 42.0}

C7H13FO2 (±1.9 kJ/mol):

{"isomer": "CC(C)COC(=O)CCF", "delta_h_relative_to_the_lowest_isomer_listed_kj_per_mol": 0.0}
{"isomer": "O=CC[C@H](CF)CCCO", "delta_h_relative_to_the_lowest_isomer_listed_kj_per_mol": 74.1}
{"isomer": "OCC[C@H]1COC[C@@H](F)C1", "delta_h_relative_to_the_lowest_isomer_listed_kj_per_mol": 76.6}

C9H15N7OSSi (±3 kJ/mol):

{"isomer": "C[Si](C)(C)c1sncc1C(=O)N[C@H](N)c1nn[nH]n1", "delta_h_relative_to_the_lowest_isomer_listed_kj_per_mol": 0.0}
{"isomer": "C[Si](C)(C)c1ncnn1/C=N/[C@H](CO)c1nnsn1", "delta_h_relative_to_the_lowest_isomer_listed_kj_per_mol": 93.6}

C13H10N6 (±1.2 kJ/mol):

{"isomer": "Cc1ccnnc1/C=N/c1cccc2nncnc12", "delta_h_relative_to_the_lowest_isomer_listed_kj_per_mol": 0.0}
{"isomer": "Cc1ccnnc1/C=N\\c1cccc2nncnc12", "delta_h_relative_to_the_lowest_isomer_listed_kj_per_mol": 13.2}

C16H26BClNO2P (±1.3 kJ/mol):

{"isomer": "C#C[C@]1(Cl)CCCC[C@]2([P@@](C)CB(O)O)C[C@H]3CCNC[C@]321", "delta_h_relative_to_the_lowest_isomer_listed_kj_per_mol": 0.0}
{"isomer": "C#C[C@]1(Cl)CCCC[C@]2([P@](C)CB(O)O)C[C@H]3CCNC[C@]321", "delta_h_relative_to_the_lowest_isomer_listed_kj_per_mol": 1.6}
{"isomer": "C#C[C@]1(Cl)CCCC[C@]2([P@](C)CB(O)O)C[C@@H]3CCNC[C@@]321", "delta_h_relative_to_the_lowest_isomer_listed_kj_per_mol": 24.6}

C12H17N3O (±1.1 kJ/mol):

{"isomer": "O/N=C\\[C@H](CC1CCCC1)c1ccncn1", "delta_h_relative_to_the_lowest_isomer_listed_kj_per_mol": 0.0}
{"isomer": "O/N=C/[C@H](CC1CCCC1)c1ccncn1", "delta_h_relative_to_the_lowest_isomer_listed_kj_per_mol": 0.2}

C9H18N2O2S (±3 kJ/mol):

{"isomer": "NS(=O)(=O)[C@H]1CCN[C@H]2CCCC[C@H]12", "delta_h_relative_to_the_lowest_isomer_listed_kj_per_mol": 0.0}
{"isomer": "CS(=O)(=O)[C@H]1CN[C@@H]2CCNC[C@H]2C1", "delta_h_relative_to_the_lowest_isomer_listed_kj_per_mol": 59.5}
{"isomer": "NC[C@]1(N)C[C@@H]2CCO[C@H]2[C@H](CO)S1", "delta_h_relative_to_the_lowest_isomer_listed_kj_per_mol": 60.9}
{"isomer": "C=C[C@H]1[C@H](NC)CCC[C@@H]1S(N)(=O)=O", "delta_h_relative_to_the_lowest_isomer_listed_kj_per_mol": 88.4}
{"isomer": "COC(=O)N(N)[C@H]1CCCCCCS1", "delta_h_relative_to_the_lowest_isomer_listed_kj_per_mol": 97.0}
{"isomer": "O=S(=O)(CC1CC1)N[C@H]1CCCCN1", "delta_h_relative_to_the_lowest_isomer_listed_kj_per_mol": 130.0}
{"isomer": "CO[C@H]1CSC[C@H]2CC[C@@H](NN)O[C@H]21", "delta_h_relative_to_the_lowest_isomer_listed_kj_per_mol": 163.1}
{"isomer": "O=S(=O)(NC1CCCCCC1)[C@H]1CN1", "delta_h_relative_to_the_lowest_isomer_listed_kj_per_mol": 167.4}

C9H14O4 (±1 kJ/mol):

{"isomer": "CC(C)COC(=O)/C=C\\CC(=O)O", "delta_h_relative_to_the_lowest_isomer_listed_kj_per_mol": 0.0}
{"isomer": "CC(C)COC(=O)/C=C/CC(=O)O", "delta_h_relative_to_the_lowest_isomer_listed_kj_per_mol": 0.9}